Reaction energies (calculated, gas phase, 298.15 K, from a machine-learned potential, ±0.8 kcal/mol)

reaction: reaction enthalpy (kcal/mol), ΔG (kcal/mol), log10 K
- C=CC(OC(=O)CCC#N)c1ccc(C#N)cc1 + chlorine (ClCl) ⇌ C=CC(OC(=O)CCC#N)c1ccc(C#N)cc1Cl + hydrogen chloride (Cl): -28.5, -27.5, 20.2
- C=CC(OC(=O)CCC(=O)O)c1cccs1 + chlorine (ClCl) ⇌ C=CC(OC(=O)CCC(=O)O)c1ccc(Cl)s1 + hydrogen chloride (Cl): -25.8, -25.2, 18.4
- C=CC(OC(=O)CCC(C)=O)C(=O)O + hydrogen chloride (Cl) ⇌ CC(=O)CCC(=O)OC(C(=O)O)C(C)Cl: -16.1, -4.9, 3.6
- C=CC(OC(=O)CCCO)[N+](=O)[O-] + methane (C) ⇌ C=CC(OC(C)=O)[N+](=O)[O-] + 1-propanol (CCCO): 4.2, 0.6, -0.5
- C=CC(OC(=O)CCCl)S(C)(=O)=O + methane (C) ⇌ C=CC(OC=O)S(C)(=O)=O + CCCCl: 9.1, 6.5, -4.8
- C=CC(OC(=O)CCN)c1ccc(C)cc1 + water (O) ⇌ Cc1ccc(C(OC(=O)CCN)C(C)O)cc1: -13.1, -1.7, 1.3